Conformers of CC(=O)/C=C\[C@@H]1C[C@@H]1C(F)F, computed (gas phase, atoms numbered as in the SMILES, hydrogens last, machine-learned potential, ±0.4 kJ/mol):

| conformer | shape | relative energy (kJ/mol) |
| --- | --- | --- |
| 1 | C1-C2-C4-C5 172°; C4-C5-C6-C7 -156°; C7-C8-C9-F10 -21° | 0.0 |
| 2 | C1-C2-C4-C5 -178°; C4-C5-C6-C7 -150°; C7-C8-C9-F10 -153° | 1.0 |
| 3 | C1-C2-C4-C5 -10°; C4-C5-C6-C7 177°; C7-C8-C9-F10 88° | 9.7 |